Tautomeric equilibria (calculated, isolated molecules, 298.15 K, ±0.3 to 0.7 kcal/mol)

tautomer A: tautomer B; ΔH (A to B) (kcal/mol); ΔG (A to B) (kcal/mol)
- O=C1CC(C2CO2)=C(O)O1: O=C1CC(C2CO2)C(=O)O1; -17.2; -17.4
- O=C1OC(O)=CC1C1CO1: O=C1CC(C2CO2)C(=O)O1; -21.3; -20.9
- Oc1cc(C2CO2)c(O)o1: O=C1CC(C2CO2)C(=O)O1; -32.3; -31.5
- BC=C(O)OC: BCC(=O)OC; -10.5; -12.2
- C=NOC(O)=CCCl: C=NOC(=O)CCCl; -20.2; -20.1
- Fc1nc2cc(-c3ccccc3)ccc2[nH]1: Fc1nc2ccc(-c3ccccc3)cc2[nH]1; -0.1; -0.1
- C=C(O)c1cncc(O)c1: CC(=O)c1cncc(O)c1; -12.2; -12.6
- CC(=O)C1=CN=CC(=O)C1: CC(=O)c1cncc(O)c1; -20.0; -19.3
- C=C(O)C1=CN=CC(=O)C1: CC(=O)c1cncc(O)c1; -30.8; -30.7
- CN(C)CC(S)=C(O)NC=[N+]([O-])O: CN(C)CC(S)C(=O)NC[N+](=O)[O-]; -25.1; -24.5
- CN(C)CC(S)C(=O)NC=[N+]([O-])O: CN(C)CC(S)C(=O)NC[N+](=O)[O-]; -12.4; -12.2
- CN(C)C=C(S)C(O)NC=[N+]([O-])O: CN(C)CC(S)C(=O)NC[N+](=O)[O-]; -37.1; -36.1
- CN(C)CC(S)=C(O)NC[N+](=O)[O-]: CN(C)CC(S)C(=O)NC[N+](=O)[O-]; -14.1; -14.4
- N#CC(O)C(=O)CO: N#CC(O)C(O)C=O; 0.7; 1.1
- N#CC(O)=C(O)CO: N#CC(O)C(O)C=O; -3.4; -2.6
- N#CC(=O)C(O)CO: N#CC(O)C(O)C=O; -1.0; -0.6
- N#CC(O)C(O)=CO: N#CC(O)C(O)C=O; -7.3; -6.3
- [O-][N+](O)=CCCCS: O=[N+]([O-])CCCCS; -11.9; -12.2
- NC(O)=NC(=O)O: NC(=O)NC(=O)O; -10.0; -10.4
- NC(=O)N=C(O)O: NC(=O)NC(=O)O; -10.5; -11.0
- N=C(O)NC(=O)O: NC(=O)NC(=O)O; -15.3; -15.9
- N=C(O)N=C(O)O: NC(=O)NC(=O)O; -24.1; -25.0
- OC(=NCCl)c1cccc(Cl)c1: O=C(NCCl)c1cccc(Cl)c1; -11.5; -11.8
- CCCOC(=O)C(O)=CO: CCCOC(=O)C(O)C=O; 2.3; 1.9
- CCCOC(=O)C(=O)CO: CCCOC(=O)C(O)C=O; -0.6; -0.5
- CCCOC(O)C(=O)C=O: CCCOC(=O)C(O)C=O; -18.4; -18.2
- CCCOC(O)=C(O)C=O: CCCOC(=O)C(O)C=O; -10.1; -10.5
- NC(O)=C1CCCC(C2CC2)O1: NC(=O)C1CCCC(C2CC2)O1; -25.1; -24.9
- N=C(O)C1CCCC(C2CC2)O1: NC(=O)C1CCCC(C2CC2)O1; -13.1; -13.6